Geometry (calculated, gas phase, Å, at the energy minimum)

28
C10H13FN2O2
H 1.0342 2.2705 -0.0116
C 1.6536 1.4937 -1.7662
C -0.7219 0.0577 1.4773
H 2.9722 -0.9382 -1.3578
H 0.5142 -2.0515 1.2329
H 0.1357 -0.9830 -0.6891
C 1.9217 -0.9812 -1.6457
H -2.8678 -2.5262 1.8266
C -2.9907 0.8611 1.5653
C 1.3354 0.2748 0.2884
H -3.6917 1.6826 1.5534
H 1.2883 2.3452 -2.3354
N 1.1176 -0.9646 -0.4178
O 0.6411 0.3134 1.5070
C -1.1698 -1.2623 1.6058
H 2.2512 0.2597 -3.3963
H -4.4966 -0.6521 1.7970
C -1.6288 1.1088 1.4560
H 2.3885 0.3148 0.5730
C -2.5372 -1.5031 1.7204
O -0.3217 -2.3171 1.6470
C -3.4394 -0.4490 1.7029
H -1.2491 2.1166 1.3737
H 1.7581 -1.9267 -2.1580
H 0.5565 0.0895 -2.9264
N 0.9460 1.4098 -0.5367
C 1.5735 0.1984 -2.5464
F 3.0269 1.7587 -1.5395
SMILES: Oc1ccccc1O[C@H]1NCC[C@H](F)N1